A distorted molecule: calculated positions (Å) and forces (eV/Å, ±0.009); atoms in the order of the SMILES, hydrogens last

OC/C=C/C=C\C=C\Br

Energy above the relaxed shape: 10.937 eV

O1: at (-3.813, -0.356, -1.423); force (1.590, 0.804, 1.553)
C2: at (-2.373, -1.092, -1.110); force (-13.847, -4.502, -21.195)
C3: at (-1.868, -0.996, -0.088); force (10.246, 3.705, 21.220)
C4: at (-0.606, -0.481, 0.111); force (-2.408, -1.095, -14.690)
C5: at (-0.135, -0.084, 1.111); force (10.964, 4.433, 16.414)
C6: at (1.636, 0.517, 1.250); force (-8.466, -3.682, 5.122)
C7: at (2.336, 0.755, 0.258); force (0.519, 1.488, -11.035)
C8: at (3.607, 1.247, 0.294); force (-0.259, -0.341, 3.193)
Br9: at (4.659, 1.762, -1.009); force (1.439, 0.632, -2.023)
H10: at (-3.697, 0.543, -0.995); force (-0.182, -1.453, -0.685)
H11: at (-1.898, -0.846, -2.020); force (1.017, 0.012, -0.666)
H12: at (-2.765, -2.180, -1.171); force (-0.171, 1.081, -0.730)
H13: at (-2.281, -1.012, 0.901); force (-1.298, -0.957, 0.172)
H14: at (-0.014, -0.034, -0.870); force (-1.350, -1.551, 1.804)
H15: at (-0.388, -0.374, 2.221); force (-0.017, 0.796, -2.374)
H16: at (2.169, 0.353, 2.154); force (-0.492, 0.157, 1.368)
H17: at (1.635, 0.658, -0.985); force (2.386, 0.411, 3.460)
H18: at (3.947, 1.386, 1.340); force (0.328, 0.062, -0.911)